# Tautomers (computed, isolated molecules, 298.15 K, from a machine-learned potential, ±1.7 kJ/mol)

tautomer A	tautomer B	ΔH (A to B) (kJ/mol)	ΔG (A to B) (kJ/mol)
CC(O)=NCN=CCS	CC(=O)NCN=CCS	-46	-49
C=C(O)NCN=CCS	CC(=O)NCN=CCS	-106	-112
N=C(O)CCCON=O	NC(=O)CCCON=O	-52	-55
NC(O)=CCCON=O	NC(=O)CCCON=O	-97	-100
CS(=O)(=O)C1C=C1O	CS(=O)(=O)C1CC1=O	-77	-76
CS(=O)(=O)C1=C(O)C1	CS(=O)(=O)C1CC1=O	-98	-94
COCc1cc[nH]n1	COCc1ccn[nH]1	0	0